Calculated bonds broken and formed (isolated molecules, 298.15 K, bond dissociation enthalpies in kcal/mol, ±0.5 kcal/mol)

COC(=O)c1c(N)cccc1N(C)C + hydrogen, [H][H] -> COC(=O)c1ccccc1N + dimethylamine, CNC
Broken: C-N in COC(=O)c1c(N)cccc1N(C)C 88.5, H-H in hydrogen, [H][H] 104.1
Formed: C-H in COC(=O)c1ccccc1N 113.0, N-H in dimethylamine, CNC 93.8
ΔH = 192.6 - 206.8 = -14.2 kcal/mol

CCCOC(=O)CSC + methane, C -> propane, CCC + COC(=O)CSC
Broken: C-C in CCCOC(=O)CSC 89.8, C-H in methane, C 104.7
Formed: C-C in propane, CCC 89.0, C-H in COC(=O)CSC 99.5
ΔH = 194.5 - 188.5 = 6.0 kcal/mol

CCC=CC(=O)O + hydrogen sulfide, S -> CCC=CC(=O)S + water, O
Broken: C-O in CCC=CC(=O)O 108.6, S-H in hydrogen sulfide, S 90.9
Formed: C-S in CCC=CC(=O)S 73.8, O-H in water, O 118.6
ΔH = 199.5 - 192.4 = 7.1 kcal/mol